Enthalpies of homolysis (computed, gas phase, 298.15 K, ±2 kJ/mol)

carboxymethylcyclobutane (O=C(O)CC1CCC1)

bond: radicals formed; enthalpy of homolysis (kJ/mol)
- C-C: [CH2]C(=O)O + [CH]1CCC1; 364.7
- C-C: O=[C]O + [CH2]C1CCC1; 386.2
- C-H: O=C(O)[CH]C1CCC1 + hydrogen atom ([H]); 390.1
- C-H: O=C(O)C[C]1CCC1 + hydrogen atom ([H]); 413.3
- C-H: O=C(O)CC1C[CH]C1 + hydrogen atom ([H]); 418.7
- C-H: O=C(O)CC1[CH]CC1 + hydrogen atom ([H]); 420.3
- C-O: O=[C]CC1CCC1 + hydroxyl radical ([OH]); 457.3
- O-H: [O]C(=O)CC1CCC1 + hydrogen atom ([H]); 458.2

c1ccc2c(c1)OCS2

- C-H: [CH]1Oc2ccccc2S1 + hydrogen atom ([H]); 372.8
- C-H: [c]1ccc2c(c1)OCS2 + hydrogen atom ([H]); 473.6
- C-H: [c]1ccc2c(c1)SCO2 + hydrogen atom ([H]); 474.9
- C-H: [c]1cccc2c1SCO2 + hydrogen atom ([H]); 475.2
- C-H: [c]1cccc2c1OCS2 + hydrogen atom ([H]); 480.3

CC(=O)NC(O)C=CC(=O)CF

- C-H: CC(=O)N[C](O)C=CC(=O)CF + hydrogen atom ([H]); 268.4
- C-O: CC(=O)N[CH]C=CC(=O)CF + hydroxyl radical ([OH]); 314.3
- C-N: CC([NH])=O + O=C(C=C[CH]O)CF; 322.8
- C-C: CC(=O)NC(O)C=C[C]=O + [CH2]F; 346.5
- C-H: CC(=O)NC(O)C=CC(=O)[CH]F + hydrogen atom ([H]); 376.4
- C-C: methyl radical ([CH3]) + O=[C]NC(O)C=CC(=O)CF; 377.5
- C-C: CC(=O)N[CH]O + [CH]=CC(=O)CF; 403.9
- C-N: acetyl radical (C[C]=O) + [NH]C(O)C=CC(=O)CF; 409.7
- C-C: [CH]=CC(O)NC(C)=O + O=[C]CF; 409.8
- C-H: [CH2]C(=O)NC(O)C=CC(=O)CF + hydrogen atom ([H]); 411.5
- C-F: [CH2]C(=O)C=CC(O)NC(C)=O + fluorine atom ([F]); 440.0
- N-H: CC(=O)[N]C(O)C=CC(=O)CF + hydrogen atom ([H]); 457.7
- O-H: CC(=O)NC([O])C=CC(=O)CF + hydrogen atom ([H]); 459.4
- C-H: CC(=O)NC(O)[C]=CC(=O)CF + hydrogen atom ([H]); 460.9
- C-H: CC(=O)NC(O)C=[C]C(=O)CF + hydrogen atom ([H]); 465.7